Conformers, calculated (gas phase, atoms numbered as in the SMILES, hydrogens last, machine-learned potential, ±0.1 kcal/mol)

O/C(=C/[C@H]1CO1)C[C@@H]1CO1

conformer: shape | ΔE (kcal/mol)
- 1: H11-O1-C2-C3 159°; C2-C3-C4-C5 -88°; O1-C2-C7-C8 58°; C2-C7-C8-C9 22°; hydrogen bond O1-H···O10 1.88 Å | 0.00
- 2: H11-O1-C2-C3 159°; C2-C3-C4-C5 -94°; O1-C2-C7-C8 57°; C2-C7-C8-C9 22°; hydrogen bond O1-H···O10 1.88 Å | 0.00
- 3: H11-O1-C2-C3 2°; C2-C3-C4-C5 161°; O1-C2-C7-C8 83°; C2-C7-C8-C9 148° | 0.86
- 4: H11-O1-C2-C3 -3°; C2-C3-C4-C5 168°; O1-C2-C7-C8 -74°; C2-C7-C8-C9 -92° | 1.37
- 5: H11-O1-C2-C3 5°; C2-C3-C4-C5 56°; O1-C2-C7-C8 65°; C2-C7-C8-C9 150° | 1.95

O/C(=C\[C@H]1CO1)C[C@H]1CO1

- 1: H11-O1-C2-C3 -2°; C2-C3-C4-C5 -65°; O1-C2-C7-C8 -67°; C2-C7-C8-C9 91°; hydrogen bond O1-H···O6 1.81 Å | 0.00
- 2: H11-O1-C2-C3 -3°; C2-C3-C4-C5 -65°; O1-C2-C7-C8 -67°; C2-C7-C8-C9 -149°; hydrogen bond O1-H···O6 1.82 Å | 0.08
- 3: H11-O1-C2-C3 1°; C2-C3-C4-C5 -68°; O1-C2-C7-C8 -171°; C2-C7-C8-C9 -147°; hydrogen bond O1-H···O6 1.81 Å | 0.08
- 4: H11-O1-C2-C3 -2°; C2-C3-C4-C5 -66°; O1-C2-C7-C8 61°; C2-C7-C8-C9 94°; hydrogen bond O1-H···O6 1.81 Å | 0.17
- 5: H11-O1-C2-C3 0°; C2-C3-C4-C5 -67°; O1-C2-C7-C8 79°; C2-C7-C8-C9 -15°; hydrogen bond O1-H···O6 1.81 Å | 0.54

C[Si](C)(C)CC(=O)OCCC(=O)O

- 1: C1-Si2-C5-C6 75°; Si2-C5-C6-O7 95°; C5-C6-O8-C9 175°; C6-O8-C9-C10 -171°; O8-C9-C10-C11 69° | 0.00
- 2: C1-Si2-C5-C6 -173°; Si2-C5-C6-O7 -84°; C5-C6-O8-C9 -176°; C6-O8-C9-C10 175°; O8-C9-C10-C11 -59° | 0.52
- 3: C1-Si2-C5-C6 -58°; Si2-C5-C6-O7 -86°; C5-C6-O8-C9 -177°; C6-O8-C9-C10 -82°; O8-C9-C10-C11 -67° | 0.77
- 4: C1-Si2-C5-C6 -65°; Si2-C5-C6-O7 -89°; C5-C6-O8-C9 -179°; C6-O8-C9-C10 179°; O8-C9-C10-C11 69° | 0.99
- 5: C1-Si2-C5-C6 -56°; Si2-C5-C6-O7 91°; C5-C6-O8-C9 179°; C6-O8-C9-C10 -176°; O8-C9-C10-C11 -68° | 1.01